## Computed tautomers (gas phase, 298.15 K, machine-learned potential, ±1.9 kJ/mol)

tautomer A	tautomer B	ΔH (A to B) (kJ/mol)	ΔG (A to B) (kJ/mol)
NC(O)=CC(=O)OCCO	NC(=O)CC(=O)OCCO	-28.2	-28.5
N=C(O)C=C(O)OCCO	NC(=O)CC(=O)OCCO	-123.9	-122.4
N=C(O)CC(=O)OCCO	NC(=O)CC(=O)OCCO	-55.9	-51.0